Electron affinities of radicals (computed, isolated molecules, 298.15 K, from a machine-learned potential, ±2 kJ/mol)

radical                   anion                      electron affinity (kJ/mol)
[O]Cc1cnccc1[N+](=O)[O-]  O=[N+]([O-])c1ccncc1C[O-]  259